# Calculated bonds broken and formed (gas phase, 298.15 K, bond dissociation enthalpies in kJ/mol, from a machine-learned potential, ±2 kJ/mol)

CC(O)C(=O)CC=O + S -> O=CCC(=O)S + CCO: ΔH 16.6 kJ/mol
  broken: C-C in CC(O)C(=O)CC=O 343.5, S-H in S 380.5
  formed: C-S in O=CCC(=O)S 311.2, C-H in CCO 396.2

CC(=O)CSSCS(C)(=O)=O + OO -> CS(=O)(=O)CSSCC(=O)O + CO: ΔH -268.0 kJ/mol
  broken: C-C in CC(=O)CSSCS(C)(=O)=O 357.7, O-O in OO 209.5
  formed: C-O in CS(=O)(=O)CSSCC(=O)O 451.1, C-O in CO 384.1

CCCCCCO + BrBr -> CCCC(Br)CCO + Br: ΔH -59.9 kJ/mol
  broken: C-H in CCCCCCO 413.4, Br-Br in BrBr 192.5
  formed: C-Br in CCCC(Br)CCO 301.1, H-Br in Br 364.7